Reaction energies (computed, gas phase, 298.15 K, machine-learned potential, ±0.02 eV)

reaction: reaction enthalpy (eV) | Gibbs energy of reaction (eV) | log10 K
- O=S1(=O)CCC=C1[SiH3] + [H][H] ⇌ O=S1(=O)CCCC1[SiH3]: -1.171 | -0.757 | 12.8
- O=S1(=O)CCC=C1[SiH3] + ClCl ⇌ O=S1(=O)CC(Cl)C=C1[SiH3] + Cl: -1.170 | -1.146 | 19.4
- O=S1(=O)CCC=C1[SiH3] + O ⇌ O=S1(=O)CCCC1(O)[SiH3]: -0.285 | 0.247 | -4.2
- O=S1(=O)CCC=C1[SiH3] + ClCl ⇌ O=S1(=O)C([SiH3])=CCC1Cl + Cl: -1.065 | -1.024 | 17.3
- O=S1(=O)CCC=C1[SiH3] + Br ⇌ O=S1(=O)CCC(Br)C1[SiH3]: -0.589 | -0.081 | 1.4
- O=S1(=O)CCC=C1[SiH3] + Cl ⇌ O=S1(=O)CCCC1([SiH3])Cl: -0.366 | 0.133 | -2.3
- O=S1(=O)CCC=C1[SiH3] + O ⇌ O=S1(=O)CCC(O)C1[SiH3]: -0.385 | 0.141 | -2.4
- O=S1(=O)CCC=C1[SiH3] + Cl ⇌ O=S1(=O)CCC(Cl)C1[SiH3]: -0.511 | 0.009 | -0.2